## Calculated bond strengths (isolated molecules, 298.15 K, from a machine-learned potential, ±2 kJ/mol)

### NCc1cc(Br)no1

bond  radicals formed                           bond dissociation enthalpy (kJ/mol)
C-N   [NH2] (amino radical) + [CH2]c1cc(Br)no1  306
C-H   N[CH]c1cc(Br)no1 + [H] (hydrogen atom)    328
C-Br  NCc1c[c]no1 + [Br] (bromine atom)         347
N-H   [NH]Cc1cc(Br)no1 + [H] (hydrogen atom)    421
C-C   [CH2]N + Brc1c[c]on1                      436
C-H   NCc1[c]c(Br)no1 + [H] (hydrogen atom)     512

### NCc1cc(C(=O)O)on1

bond  radicals formed                               bond dissociation enthalpy (kJ/mol)
C-N   [NH2] (amino radical) + [CH2]c1cc(C(=O)O)on1  321
C-H   N[CH]c1cc(C(=O)O)on1 + [H] (hydrogen atom)    348
N-H   [NH]Cc1cc(C(=O)O)on1 + [H] (hydrogen atom)    421
C-C   [CH2]N + O=C(O)c1c[c]no1                      429
C-C   NCc1c[c]on1 + O=[C]O                          453
C-O   NCc1cc([C]=O)on1 + [OH] (hydroxyl radical)    458
O-H   NCc1cc(C([O])=O)on1 + [H] (hydrogen atom)     465
C-H   NCc1[c]c(C(=O)O)on1 + [H] (hydrogen atom)     514